Computed isomers (gas phase, 298.15 K)

C4H10OSi (±0.16 kcal/mol):

isomer	enthalpy above the lowest of these (kcal/mol)
C/C([SiH3])=C/CO	0.0
C/C([SiH3])=C\CO	0.1

C7H13ClN2O4 (±0.2 kcal/mol):

isomer	enthalpy above the lowest of these (kcal/mol)
COCO[C@]1(Cl)CCC[C@H]([N+](=O)[O-])N1	0.0
COCO[C@]1(Cl)CCC[C@@H]([N+](=O)[O-])N1	3.6

C13H23NS (±0.7 kcal/mol):

isomer	enthalpy above the lowest of these (kcal/mol)
C1CC[C@H]2N[C@H]3CCCC[C@@H]3C[C@@H]2SC1	0.0
C1CC[C@H]2[C@@H]3CCCC[C@H]3SC[C@@H]2NC1	6.6
C1CC[C@H]2CCCC[C@H]3SCN[C@@]23CC1	15.2
C1CC[C@H]2[C@H](CC[C@@H]3CNC[C@@H]32)CSC1	15.9

C9H8O2S2 (±0.6 kcal/mol):

isomer	enthalpy above the lowest of these (kcal/mol)
C[S@](=O)c1ccc(-c2ccco2)s1	0.0
C[S@](=O)c1ccc(-c2cccs2)o1	0.9